Proton affinities, calculated (gas phase, 298.15 K, from a machine-learned potential, ±2 kJ/mol)

**Nc1ccc2c(Cl)c[nH]c2c1**

{"ion_formed": "[NH3+]c1ccc2c(Cl)c[nH]c2c1", "atom": "N", "proton_affinity_kj_per_mol": 893}

**NC(=O)COC(=O)c1cccc(Br)c1**

{"ion_formed": "NC(=[OH+])COC(=O)c1cccc(Br)c1", "atom": "O", "proton_affinity_kj_per_mol": 891}

**CCCNC(=O)OCN**

{"ion_formed": "CCCNC(=O)OC[NH3+]", "atom": "N", "proton_affinity_kj_per_mol": 920}
{"ion_formed": "CCCNC(=[OH+])OCN", "atom": "O", "proton_affinity_kj_per_mol": 913}

**OCc1nc2ccc(Cl)cc2[nH]1**

{"ion_formed": "OCc1[nH]c2cc(Cl)ccc2[nH+]1", "atom": "N", "proton_affinity_kj_per_mol": 952}